Conformers, calculated (gas phase, atoms numbered as in the SMILES, hydrogens last, ±0.1 kcal/mol)

N#C[C@@H](CCF)C(F)(F)F:

conformer  shape                                                  relative energy (kcal/mol)
1          C2-C3-C4-C5 -63°; C3-C4-C5-F6 -60°; C2-C3-C7-F8 57°    0.00
2          C2-C3-C4-C5 -169°; C3-C4-C5-F6 56°; C2-C3-C7-F8 -71°   1.68
3          C2-C3-C4-C5 -63°; C3-C4-C5-F6 -177°; C2-C3-C7-F8 176°  1.97
4          C2-C3-C4-C5 59°; C3-C4-C5-F6 -170°; C2-C3-C7-F8 -58°   2.52
5          C2-C3-C4-C5 -77°; C3-C4-C5-F6 62°; C2-C3-C7-F8 -66°    2.73

C#C[C@@H]1CC[C@@](F)(NN)S[C@@H]2[C@@H](Cl)[C@@H]([N+](=O)[O-])[C@@](O)(Cl)S[C@]12O:

conformer  shape                                                                                                                                                                                                                                                relative energy (kcal/mol)
1          C5-C6-N8-N9 -168°; C6-N8-N9-H31 30°; C12-C14-N15-O16 117°; C14-C18-O19-H36 167°; S21-C22-O23-H37 -30°; S10 on C11 axial; Cl13 on C12 axial; N15 on C14 equatorial; O19 on C18 equatorial; Cl20 on C18 axial; O23 on C22 axial; C3 on C22 equatorial  0.00
2          C5-C6-N8-N9 -166°; C6-N8-N9-H31 -86°; C12-C14-N15-O16 41°; C14-C18-O19-H36 171°; S21-C22-O23-H37 -60°                                                                                                                                                1.20
3          C5-C6-N8-N9 -55°; C6-N8-N9-H31 -86°; C12-C14-N15-O16 -153°; C14-C18-O19-H36 -180°; S21-C22-O23-H37 -46°                                                                                                                                              2.08
4          C5-C6-N8-N9 -63°; C6-N8-N9-H31 -31°; C12-C14-N15-O16 119°; C14-C18-O19-H36 161°; S21-C22-O23-H37 -59°; S10 on C11 axial; Cl13 on C12 axial; N15 on C14 equatorial; O19 on C18 equatorial; Cl20 on C18 axial; O23 on C22 axial; C3 on C22 equatorial  2.42

C#C[C@@H]1CC[C@@](F)(NN)S[C@@H]2[C@H](Cl)[C@H]([N+](=O)[O-])[C@@](O)(Cl)S[C@]12O:

conformer  shape                                                                                                                                                                                                                                                                                   relative energy (kcal/mol)
1          C5-C6-N8-N9 -166°; C6-N8-N9-H31 -83°; C12-C14-N15-O16 118°; C14-C18-O19-H36 178°; S21-C22-O23-H37 -35°; S10 on C11 axial; Cl13 on C12 equatorial; N15 on C14 axial; O19 on C18 equatorial; Cl20 on C18 axial; O23 on C22 axial; C3 on C22 equatorial                                    0.00
2          C5-C6-N8-N9 -168°; C6-N8-N9-H31 33°; C12-C14-N15-O16 -106°; C14-C18-O19-H36 -66°; S21-C22-O23-H37 -59°; S10 on C11 axial; Cl13 on C12 equatorial; N15 on C14 axial; O19 on C18 equatorial; Cl20 on C18 axial; O23 on C22 axial; C3 on C22 equatorial; hydrogen bond O19-H···O16 1.98 Å  0.99
3          C5-C6-N8-N9 75°; C6-N8-N9-H31 86°; C12-C14-N15-O16 82°; C14-C18-O19-H36 51°; S21-C22-O23-H37 -58°; hydrogen bond O19-H···O17 1.95 Å                                                                                                                                                     3.59
4          C5-C6-N8-N9 -176°; C6-N8-N9-H31 -169°; C12-C14-N15-O16 -65°; C14-C18-O19-H36 175°; S21-C22-O23-H37 -59°; S10 on C11 axial; Cl13 on C12 equatorial; N15 on C14 axial; O19 on C18 equatorial; Cl20 on C18 axial; O23 on C22 axial; C3 on C22 equatorial                                   4.80
5          C5-C6-N8-N9 -56°; C6-N8-N9-H31 159°; C12-C14-N15-O16 -129°; C14-C18-O19-H36 52°; S21-C22-O23-H37 -59°; hydrogen bond O19-H···O16 1.86 Å                                                                                                                                                 5.51

c1cc(COc2cc3nocc3c3cnnnc23)c[nH]1:

conformer  shape                                                 relative energy (kcal/mol)
1          C2-C3-C4-O5 47°; C3-C4-O5-C6 71°; C4-O5-C6-C7 3°      0.00
2          C2-C3-C4-O5 46°; C3-C4-O5-C6 70°; C4-O5-C6-C7 4°      0.01
3          C2-C3-C4-O5 178°; C3-C4-O5-C6 -178°; C4-O5-C6-C7 -1°  0.05
4          C2-C3-C4-O5 67°; C3-C4-O5-C6 40°; C4-O5-C6-C7 -129°   0.30
5          C2-C3-C4-O5 69°; C3-C4-O5-C6 42°; C4-O5-C6-C7 -128°   0.31

O=CN1CC[C@@H](C2CC2)C1:

conformer  shape                               relative energy (kcal/mol)
1          O1-C2-N3-C4 -4°; C5-C6-C7-C8 -157°  0.00
2          O1-C2-N3-C4 -4°; C5-C6-C7-C8 44°    1.13
3          O1-C2-N3-C4 -2°; C5-C6-C7-C8 72°    1.38

CC(=O)NCSCC(F)(F)F:

conformer  shape                                                                                       relative energy (kcal/mol)
1          C1-C2-N4-C5 175°; C2-N4-C5-S6 -97°; N4-C5-S6-C7 67°; C5-S6-C7-C8 -105°; S6-C7-C8-F9 -178°   0.00
2          C1-C2-N4-C5 -175°; C2-N4-C5-S6 96°; N4-C5-S6-C7 -68°; C5-S6-C7-C8 106°; S6-C7-C8-F9 59°     0.03
3          C1-C2-N4-C5 -179°; C2-N4-C5-S6 83°; N4-C5-S6-C7 -95°; C5-S6-C7-C8 -88°; S6-C7-C8-F9 -60°    0.54
4          C1-C2-N4-C5 174°; C2-N4-C5-S6 -78°; N4-C5-S6-C7 99°; C5-S6-C7-C8 87°; S6-C7-C8-F9 60°       0.55
5          C1-C2-N4-C5 -177°; C2-N4-C5-S6 101°; N4-C5-S6-C7 -68°; C5-S6-C7-C8 180°; S6-C7-C8-F9 -180°  2.22